Effects of one substituent (calculated, gas phase, 298.15 K, machine-learned potential, ±2 kJ/mol):

**Bond dissociation enthalpy**

substituent	molecule	product	bond dissociation enthalpy (kJ/mol)
hydroxy	CSCC(C)CO	CSCC(C)[CH]O + [H]	403
isopropyl	CSCC(C)CC(C)C	CSCC(C)[CH]C(C)C + [H]	416
phenyl	CSCC(C)Cc1ccccc1	CSCC(C)[CH]c1ccccc1 + [H]	371
carboxy	CSCC(C)CC(=O)O	CSCC(C)[CH]C(=O)O + [H]	398
acetamido	CSCC(C)CNC(C)=O	CSCC(C)[CH]NC(C)=O + [H]	388
methoxycarbonyl	COC(=O)CC(C)CSC	COC(=O)[CH]C(C)CSC + [H]	397
methylthio	CSCC(C)CSC	CS[CH]C(C)CSC + [H]	391
vinyl	C=CCC(C)CSC	C=C[CH]C(C)CSC + [H]	357
tert-butyl	CSCC(C)CC(C)(C)C	CSCC(C)[CH]C(C)(C)C + [H]	410
hydroxymethyl	CSCC(C)CCO	CSCC(C)[CH]CO + [H]	417
trifluoromethyl	CSCC(C)CC(F)(F)F	CSCC(C)[CH]C(F)(F)F + [H]	424
carbamoyl	CSCC(C)CC(N)=O	CSCC(C)[CH]C(N)=O + [H]	398
bromo	CSCC(C)CBr	CSCC(C)[CH]Br + [H]	417
ethynyl	C#CCC(C)CSC	C#C[CH]C(C)CSC + [H]	375
mercapto	CSCC(C)CS	CSCC(C)[CH]S + [H]	395
cyclopropyl	CSCC(C)CC1CC1	CSCC(C)[CH]C1CC1 + [H]	410
methyl	CCC(C)CSC	C[CH]C(C)CSC + [H]	414
fluoro	CSCC(C)CF	CSCC(C)[CH]F + [H]	419
acetyl	CSCC(C)CC(C)=O	CSCC(C)[CH]C(C)=O + [H]	390
chloro	CSCC(C)CCl	CSCC(C)[CH]Cl + [H]	408
aminomethyl	CSCC(C)CCN	CSCC(C)[CH]CN + [H]	415
formyl	CSCC(C)CC=O	CSCC(C)[CH]C=O + [H]	379
cyano	CSCC(C)CC#N	CSCC(C)[CH]C#N + [H]	392
methoxy	COCC(C)CSC	CO[CH]C(C)CSC + [H]	399
benzyl	CSCC(C)CCc1ccccc1	CSCC(C)[CH]Cc1ccccc1 + [H]	413
H	CSCC(C)C	[CH2]C(C)CSC + [H]	426
amino	CSCC(C)CN	CSCC(C)[CH]N + [H]	385
acetoxy	CSCC(C)COC(C)=O	CSCC(C)[CH]OC(C)=O + [H]	411
nitro	CSCC(C)C[N+](=O)[O-]	CSCC(C)[CH][N+](=O)[O-] + [H]	406
methylsulfonyl	CSCC(C)CS(C)(=O)=O	CSCC(C)[CH]S(C)(=O)=O + [H]	416
dimethylamino	CSCC(C)CN(C)C	CSCC(C)[CH]N(C)C + [H]	385
ethyl	CCCC(C)CSC	CC[CH]C(C)CSC + [H]	415

substituent	molecule	product	bond dissociation enthalpy (kJ/mol)
isopropyl	CSc1ccnc(C(C)C)c1	CSc1c[c]nc(C(C)C)c1 + [H]	445
carbamoyl	CSc1ccnc(C(N)=O)c1	CSc1c[c]nc(C(N)=O)c1 + [H]	454
cyano	CSc1ccnc(C#N)c1	CSc1c[c]nc(C#N)c1 + [H]	453
methylthio	CSc1ccnc(SC)c1	CSc1c[c]nc(SC)c1 + [H]	451
methoxy	COc1cc(SC)ccn1	COc1cc(SC)c[c]n1 + [H]	453
tert-butyl	CSc1ccnc(C(C)(C)C)c1	CSc1c[c]nc(C(C)(C)C)c1 + [H]	444
fluoro	CSc1ccnc(F)c1	CSc1c[c]nc(F)c1 + [H]	455
phenyl	CSc1ccnc(-c2ccccc2)c1	CSc1c[c]nc(-c2ccccc2)c1 + [H]	446
acetoxy	CSc1ccnc(OC(C)=O)c1	CSc1c[c]nc(OC(C)=O)c1 + [H]	453
hydroxy	CSc1ccnc(O)c1	CSc1c[c]nc(O)c1 + [H]	455
formyl	CSc1ccnc(C=O)c1	CSc1c[c]nc(C=O)c1 + [H]	453
vinyl	C=Cc1cc(SC)ccn1	C=Cc1cc(SC)c[c]n1 + [H]	445
acetamido	CSc1ccnc(NC(C)=O)c1	CSc1c[c]nc(NC(C)=O)c1 + [H]	453
ethynyl	C#Cc1cc(SC)ccn1	C#Cc1cc(SC)c[c]n1 + [H]	449
carboxy	CSc1ccnc(C(=O)O)c1	CSc1c[c]nc(C(=O)O)c1 + [H]	458
methoxycarbonyl	COC(=O)c1cc(SC)ccn1	COC(=O)c1cc(SC)c[c]n1 + [H]	450
acetyl	CSc1ccnc(C(C)=O)c1	CSc1c[c]nc(C(C)=O)c1 + [H]	452
H	CSc1ccncc1	CSc1c[c]ncc1 + [H]	447
cyclopropyl	CSc1ccnc(C2CC2)c1	CSc1c[c]nc(C2CC2)c1 + [H]	446
ethyl	CCc1cc(SC)ccn1	CCc1cc(SC)c[c]n1 + [H]	446
nitro	CSc1ccnc([N+](=O)[O-])c1	CSc1c[c]nc([N+](=O)[O-])c1 + [H]	456
aminomethyl	CSc1ccnc(CN)c1	CSc1c[c]nc(CN)c1 + [H]	447
methylsulfonyl	CSc1ccnc(S(C)(=O)=O)c1	CSc1c[c]nc(S(C)(=O)=O)c1 + [H]	456
chloro	CSc1ccnc(Cl)c1	CSc1c[c]nc(Cl)c1 + [H]	453
methyl	CSc1ccnc(C)c1	CSc1c[c]nc(C)c1 + [H]	445
trifluoromethyl	CSc1ccnc(C(F)(F)F)c1	CSc1c[c]nc(C(F)(F)F)c1 + [H]	452
dimethylamino	CSc1ccnc(N(C)C)c1	CSc1c[c]nc(N(C)C)c1 + [H]	445
bromo	CSc1ccnc(Br)c1	CSc1c[c]nc(Br)c1 + [H]	454
amino	CSc1ccnc(N)c1	CSc1c[c]nc(N)c1 + [H]	449
hydroxymethyl	CSc1ccnc(CO)c1	CSc1c[c]nc(CO)c1 + [H]	453
benzyl	CSc1ccnc(Cc2ccccc2)c1	CSc1c[c]nc(Cc2ccccc2)c1 + [H]	448
mercapto	CSc1ccnc(S)c1	CSc1c[c]nc(S)c1 + [H]	451

**Hydrolysis of the C(=O)-O bond with O**

substituent	molecule	product	reaction enthalpy (kJ/mol)
cyano	COCOC(=O)CC#N	COCO + N#CCC(=O)O	8
benzyl	COCOC(=O)CCc1ccccc1	COCO + O=C(O)CCc1ccccc1	7
hydroxy	COCOC(=O)CO	COCO + O=C(O)CO	5
methoxy	COCOC(=O)COC	COCC(=O)O + COCO	3
trifluoromethyl	COCOC(=O)CC(F)(F)F	COCO + O=C(O)CC(F)(F)F	5
phenyl	COCOC(=O)Cc1ccccc1	COCO + O=C(O)Cc1ccccc1	9
tert-butyl	COCOC(=O)CC(C)(C)C	CC(C)(C)CC(=O)O + COCO	6
methyl	CCC(=O)OCOC	CCC(=O)O + COCO	4
aminomethyl	COCOC(=O)CCN	COCO + NCCC(=O)O	4
cyclopropyl	COCOC(=O)CC1CC1	COCO + O=C(O)CC1CC1	4
hydroxymethyl	COCOC(=O)CCO	COCO + O=C(O)CCO	4
acetamido	COCOC(=O)CNC(C)=O	CC(=O)NCC(=O)O + COCO	5
methylperoxy	COCOC(=O)COOC	COCO + COOCC(=O)O	3
isopropyl	COCOC(=O)CC(C)C	CC(C)CC(=O)O + COCO	2
bromo	COCOC(=O)CBr	COCO + O=C(O)CBr	9
vinyl	C=CCC(=O)OCOC	C=CCC(=O)O + COCO	4
oxiranyl	COCOC(=O)CC1CO1	COCO + O=C(O)CC1CO1	4
dimethoxyphosphoryl	COCOC(=O)CP(=O)(OC)OC	COCO + COP(=O)(CC(=O)O)OC	9
nitrosooxy	COCOC(=O)CON=O	COCO + O=NOCC(=O)O	4
nitro	COCOC(=O)C[N+](=O)[O-]	COCO + O=C(O)C[N+](=O)[O-]	9
ethyl	CCCC(=O)OCOC	CCCC(=O)O + COCO	4
mercapto	COCOC(=O)CS	COCO + O=C(O)CS	3
ethynyl	C#CCC(=O)OCOC	C#CCC(=O)O + COCO	3
amino	COCOC(=O)CN	COCO + NCC(=O)O	2
chloro	COCOC(=O)CCl	COCO + O=C(O)CCl	6
H	COCOC(C)=O	CC(=O)O + COCO	2
formyl	COCOC(=O)CC=O	COCO + O=CCC(=O)O	5
carboxy	COCOC(=O)CC(=O)O	COCO + O=C(O)CC(=O)O	6
methylsulfonyl	COCOC(=O)CS(C)(=O)=O	COCO + CS(=O)(=O)CC(=O)O	12
acetyl	COCOC(=O)CC(C)=O	CC(=O)CC(=O)O + COCO	7
methylsulfonyloxy	COCOC(=O)COS(C)(=O)=O	COCO + CS(=O)(=O)OCC(=O)O	5
fluoro	COCOC(=O)CF	COCO + O=C(O)CF	6
dimethylamino	COCOC(=O)CN(C)C	CN(C)CC(=O)O + COCO	-2
carbamoyl	COCOC(=O)CC(N)=O	COCO + NC(=O)CC(=O)O	4
methylthio	COCOC(=O)CSC	COCO + CSCC(=O)O	8